# Bond dissociation enthalpies (computed, isolated molecules, 298.15 K, from a machine-learned potential, ±0.02 eV)

## O=C(NC12CCCC1COCS2)n1ccc(F)c1

bond: radicals formed; bond dissociation enthalpy (eV)
- C-N: O=[C]n1ccc(F)c1 + [NH]C12CCCC1COCS2; 4.129
- C-N: [NH]C(=O)n1ccc(F)c1 + C1C[C]2SCOCC2C1; 3.772
- C-N: O=[C]NC12CCCC1COCS2 + FC1=C[N]C=C1; 3.514
- C-F: O=C(NC12CCCC1COCS2)n1c[c]cc1 + [F]; 5.539
- N-H: O=C([N]C12CCCC1COCS2)n1ccc(F)c1 + [H]; 4.440
- C-H: O=C(NC12[CH]CCC1COCS2)n1ccc(F)c1 + [H]; 4.207
- C-H: O=C(NC12C[CH]CC1COCS2)n1ccc(F)c1 + [H]; 4.201
- C-H: O=C(NC12CC[CH]C1COCS2)n1ccc(F)c1 + [H]; 4.236
- C-H: O=C(NC12CCC[C]1COCS2)n1ccc(F)c1 + [H]; 4.114
- C-H: O=C(NC12CCCC1[CH]OCS2)n1ccc(F)c1 + [H]; 4.219
- C-H: O=C(NC12CCCC1CO[CH]S2)n1ccc(F)c1 + [H]; 4.030
- C-H: O=C(NC12CCCC1COCS2)n1[c]cc(F)c1 + [H]; 5.218
- C-H: O=C(NC12CCCC1COCS2)n1c[c]c(F)c1 + [H]; 5.258
- C-H: O=C(NC12CCCC1COCS2)n1[c]c(F)cc1 + [H]; 5.137

## CC(C)(C)c1ncccc1C(=O)O

- C-C: [CH3] + C[C](C)c1ncccc1C(=O)O; 3.203
- C-C: C[C](C)C + O=C(O)c1[c]nccc1; 3.879
- C-C: CC(C)(C)c1[c]cccn1 + O=[C]O; 4.231
- C-O: CC(C)(C)c1ncccc1[C]=O + [OH]; 4.549
- C-H: [CH2]C(C)(C)c1ncccc1C(=O)O + [H]; 4.419
- C-H: CC(C)(C)c1n[c]ccc1C(=O)O + [H]; 4.619
- C-H: CC(C)(C)c1nc[c]cc1C(=O)O + [H]; 4.934
- C-H: CC(C)(C)c1ncc[c]c1C(=O)O + [H]; 4.878
- O-H: CC(C)(C)c1ncccc1C([O])=O + [H]; 4.678

## O=C(NC1CCc2cscc2C1)NC1(F)CNSC1

- C-N: O=[C]NC1(F)CNSC1 + [NH]C1CCc2cscc2C1; 4.249
- C-N: [NH]C(=O)NC1(F)CNSC1 + [CH]1CCc2cscc2C1; 4.113
- C-N: O=[C]NC1CCc2cscc2C1 + [NH]C1(F)CNSC1; 4.100
- C-N: [NH]C(=O)NC1CCc2cscc2C1 + F[C]1CNSC1; 4.219
- C-F: O=C(N[C]1CNSC1)NC1CCc2cscc2C1 + [F]; 4.909
- N-H: O=C([N]C1CCc2cscc2C1)NC1(F)CNSC1 + [H]; 4.539
- C-H: O=C(N[C]1CCc2cscc2C1)NC1(F)CNSC1 + [H]; 4.209
- C-H: O=C(NC1[CH]Cc2cscc2C1)NC1(F)CNSC1 + [H]; 4.312
- C-H: O=C(NC1C[CH]c2cscc2C1)NC1(F)CNSC1 + [H]; 3.703
- C-H: O=C(NC1CCc2[c]scc2C1)NC1(F)CNSC1 + [H]; 5.097
- C-H: O=C(NC1CCc2cs[c]c2C1)NC1(F)CNSC1 + [H]; 5.108
- C-H: O=C(NC1[CH]c2cscc2CC1)NC1(F)CNSC1 + [H]; 3.833
- N-H: O=C([N]C1(F)CNSC1)NC1CCc2cscc2C1 + [H]; 4.499
- C-H: O=C(NC1CCc2cscc2C1)NC1(F)[CH]NSC1 + [H]; 4.129
- N-H: O=C(NC1CCc2cscc2C1)NC1(F)C[N]SC1 + [H]; 3.495
- C-H: O=C(NC1CCc2cscc2C1)NC1(F)[CH]SNC1 + [H]; 3.936

## CC(=O)NC1CCC(=O)C(CO)C1

- C-C: [CH3] + O=[C]NC1CCC(=O)C(CO)C1; 3.846
- C-N: C[C]=O + [NH]C1CCC(=O)C(CO)C1; 4.208
- C-N: CC([NH])=O + O=C1CC[CH]CC1CO; 4.179
- C-C: CC(=O)NC1C[CH]C(=O)CC1 + [CH2]O; 3.507
- C-O: [CH2]C1CC(NC(C)=O)CCC1=O + [OH]; 4.203
- C-H: [CH2]C(=O)NC1CCC(=O)C(CO)C1 + [H]; 4.284
- N-H: CC(=O)[N]C1CCC(=O)C(CO)C1 + [H]; 4.672
- C-H: CC(=O)N[C]1CCC(=O)C(CO)C1 + [H]; 4.133
- C-H: CC(=O)NC1[CH]CC(=O)C(CO)C1 + [H]; 4.320
- C-H: CC(=O)NC1C[CH]C(=O)C(CO)C1 + [H]; 4.004
- C-H: CC(=O)NC1CCC(=O)[C](CO)C1 + [H]; 3.923
- C-H: CC(=O)NC1CCC(=O)C([CH]O)C1 + [H]; 4.158
- O-H: CC(=O)NC1CCC(=O)C(C[O])C1 + [H]; 4.687
- C-H: CC(=O)NC1[CH]C(CO)C(=O)CC1 + [H]; 4.332

## C=CC(F)SC=Cc1ccc(Cl)cc1

- C-C: [CH]=C + F[CH]SC=Cc1ccc(Cl)cc1; 4.261
- C-F: C=C[CH]SC=Cc1ccc(Cl)cc1 + [F]; 4.104
- C-S: C=C[CH]F + [S]C=Cc1ccc(Cl)cc1; 2.157
- C-S: C=CC(F)[S] + [CH]=Cc1ccc(Cl)cc1; 3.750
- C-C: [CH]=CSC(F)C=C + Clc1cc[c]cc1; 5.109
- C-Cl: C=CC(F)SC=Cc1cc[c]cc1 + [Cl]; 4.217
- C-H: [CH]=CC(F)SC=Cc1ccc(Cl)cc1 + [H]; 4.888
- C-H: C=[C]C(F)SC=Cc1ccc(Cl)cc1 + [H]; 4.799
- C-H: C=C[C](F)SC=Cc1ccc(Cl)cc1 + [H]; 3.649
- C-H: C=CC(F)S[C]=Cc1ccc(Cl)cc1 + [H]; 4.511
- C-H: C=CC(F)SC=[C]c1ccc(Cl)cc1 + [H]; 4.510
- C-H: C=CC(F)SC=Cc1[c]cc(Cl)cc1 + [H]; 4.861
- C-H: C=CC(F)SC=Cc1c[c]c(Cl)cc1 + [H]; 4.958

## NC(=O)CNC(=O)NCCO

- C-N: [NH2] + O=[C]CNC(=O)NCCO; 4.367
- C-C: N[C]=O + [CH2]NC(=O)NCCO; 3.563
- C-N: [CH2]C(N)=O + [NH]C(=O)NCCO; 3.874
- C-N: [NH]CC(N)=O + O=[C]NCCO; 4.076
- C-N: NC(=O)CN[C]=O + [NH]CCO; 4.122
- C-N: [NH]C(=O)NCC(N)=O + [CH2]CO; 4.031
- C-C: [CH2]NC(=O)NCC(N)=O + [CH2]O; 3.552
- C-O: [CH2]CNC(=O)NCC(N)=O + [OH]; 4.196
- N-H: [NH]C(=O)CNC(=O)NCCO + [H]; 4.833
- C-H: NC(=O)[CH]NC(=O)NCCO + [H]; 3.635
- N-H: NC(=O)C[N]C(=O)NCCO + [H]; 4.438
- N-H: NC(=O)CNC(=O)[N]CCO + [H]; 4.427
- C-H: NC(=O)CNC(=O)N[CH]CO + [H]; 4.059
- C-H: NC(=O)CNC(=O)NC[CH]O + [H]; 3.984
- O-H: NC(=O)CNC(=O)NCC[O] + [H]; 4.553